Conformers of COc1ccc(/C(C)=C/CC(C)=O)cc1 (computed, gas phase, atoms numbered as in the SMILES, hydrogens last, machine-learned potential, ±0.4 kJ/mol)

conformer: shape | ΔE (kJ/mol)
1: C1-O2-C3-C4 179°; C5-C6-C7-C8 32°; C7-C9-C10-C11 -77°; C9-C10-C11-C12 -65° | 0.00
2: C1-O2-C3-C4 180°; C5-C6-C7-C8 -150°; C7-C9-C10-C11 -101°; C9-C10-C11-C12 70° | 0.51
3: C1-O2-C3-C4 180°; C5-C6-C7-C8 -36°; C7-C9-C10-C11 -105°; C9-C10-C11-C12 83° | 0.59
4: C1-O2-C3-C4 1°; C5-C6-C7-C8 30°; C7-C9-C10-C11 107°; C9-C10-C11-C12 -82° | 0.60
5: C1-O2-C3-C4 179°; C5-C6-C7-C8 31°; C7-C9-C10-C11 141°; C9-C10-C11-C12 -172° | 1.58